**Computed proton affinities (isolated molecules, 298.15 K, ±2 kJ/mol)**

**Sc1cccc(OCC2CC2)c1**

ion formed: atom | proton affinity (kJ/mol)
Sc1cccc([OH+]CC2CC2)c1: O | 815.7
[SH2+]c1cccc(OCC2CC2)c1: S | 806.7

**Sc1cccc(OCCc2ccccc2)c1**

Sc1cccc([OH+]CCc2ccccc2)c1: O | 833.6
[SH2+]c1cccc(OCCc2ccccc2)c1: S | 820.9

**Sc1cccc(OCCl)c1**

[SH2+]c1cccc(OCCl)c1: S | 787.5
Sc1cccc([OH+]CCl)c1: O | 749.7

**Sc1cccc(OCc2ccccc2)c1**

Sc1cccc([OH+]Cc2ccccc2)c1: O | 817.2
[SH2+]c1cccc(OCc2ccccc2)c1: S | 803.6